Binding of pairs of molecules (computed, isolated molecules, best geometry found, against the relaxed molecules far apart, machine-learned potential, ±0.4 kJ/mol)

pair: binding energy (kJ/mol); closest contact
C=C[C@@H](O)CO with S: 17.5; H···S 2.49 Å